# Reaction energies (calculated, isolated molecules, 298.15 K, ±3 kJ/mol)

| reaction | heat of reaction (kJ/mol) |
| --- | --- |
| NCCCNC[N+](=O)[O-] → NCCC=NC[N+](=O)[O-] + hydrogen, [H][H] | 111.2 |
| NCCC=NCN + 2 water, O → NCCC=NC[N+](=O)[O-] + 3 hydrogen, [H][H] | 450.9 |
| NCCC=NC(Cl)[N+](=O)[O-] + hydrogen chloride, Cl → NCCC=NC[N+](=O)[O-] + chlorine, ClCl | 110.4 |
| CC=NC[N+](=O)[O-] + ethylamine, CCN → NCCC=NC[N+](=O)[O-] + methane, C | -15.5 |
| NCC(Cl)C=NC[N+](=O)[O-] + hydrogen chloride, Cl → NCCC=NC[N+](=O)[O-] + chlorine, ClCl | 121.8 |
| CCC=NC[N+](=O)[O-] + methylamine, CN → NCCC=NC[N+](=O)[O-] + methane, C | -22.9 |